**Conformers of Cc1cccc(NCc2ccccc2C(C)C)c1, computed (isolated molecules, atoms numbered as in the SMILES, hydrogens last, machine-learned potential, ±0.1 kcal/mol)**

conformer: shape, ΔE (kcal/mol)
1: C5-C6-N7-C8 162°; C6-N7-C8-C9 -172°; N7-C8-C9-C10 107°; C13-C14-C15-C16 62°, 0.00
2: C5-C6-N7-C8 24°; C6-N7-C8-C9 153°; N7-C8-C9-C10 106°; C13-C14-C15-C16 61°, 0.41
3: C5-C6-N7-C8 -169°; C6-N7-C8-C9 67°; N7-C8-C9-C10 8°; C13-C14-C15-C16 34°, 0.94
4: C5-C6-N7-C8 20°; C6-N7-C8-C9 -81°; N7-C8-C9-C10 125°; C13-C14-C15-C16 48°, 1.48
5: C5-C6-N7-C8 -19°; C6-N7-C8-C9 82°; N7-C8-C9-C10 -124°; C13-C14-C15-C16 75°, 1.52